Reaction energies (computed, isolated molecules, 298.15 K, machine-learned potential, ±3 kJ/mol)

reaction	type	ΔH (kJ/mol)	Gibbs energy of reaction (kJ/mol)	log10 K
CC(O)O[N+](=O)[O-] + C -> CC + O=[N+]([O-])OCO	exchange of groups with methane	37.4	33.4	-5.9
CC(O)O[N+](=O)[O-] -> C=CO[N+](=O)[O-] + O	loss of water	90.7	40.2	-7.0
CC(=O)OCOC(=O)C(N)CN + C -> CC(=O)OCOC=O + CC(N)CN	exchange of groups with methane	37.9	27.2	-4.8
CC(=O)OCOC(=O)C(N)CN + ClCl -> NCC(N)C(=O)OCOC(=O)CCl + Cl	chlorination of a saturated carbon	-92.0	-88.6	15.5
C=CC(SC=CCC)C(C)=O + CN -> C=CC(SC=CCC)C(C)=NC + O	imine formation with methylamine	-2.3	2.6	-0.5
C=CC(SC=CCC)C(C)=O + Cl -> C=CC(SC(Cl)CCC)C(C)=O	addition of hydrogen chloride to the C=C bond	-54.7	-8.5	1.5
CC(C)C(F)Cl + O -> CC(C)C(O)F + Cl	exchange of chlorine for hydroxyl	-10.0	-8.0	1.4
CC(C)C(F)Cl + ClCl -> CC(CCl)C(F)Cl + Cl	chlorination of a saturated carbon	-115.6	-114.1	20.0